# Conformers of C#C[C@@H]1CCC[C@@H](N(C)[C@@]2([N+](=O)[O-])CCCCN2)C1, computed (gas phase, atoms numbered as in the SMILES, hydrogens last, machine-learned potential, ±0.4 kJ/mol)

conformer  shape                                                                                                                                   ΔE (kJ/mol)
1          C6-C7-N8-C9 40°; C7-N8-C10-N11 -61°; N8-C10-N11-O12 107°; C2 on C3 axial; N8 on C7 equatorial; N8 on C10 equatorial; N11 on C10 axial   0.00
2          C6-C7-N8-C9 72°; C7-N8-C10-N11 -91°; N8-C10-N11-O12 -91°; C2 on C3 axial; N8 on C7 equatorial; N8 on C10 equatorial; N11 on C10 axial   7.94
3          C6-C7-N8-C9 -62°; C7-N8-C10-N11 -72°; N8-C10-N11-O12 132°; C2 on C3 axial; N8 on C7 equatorial; N8 on C10 equatorial; N11 on C10 axial  19.59
4          C6-C7-N8-C9 -167°; C7-N8-C10-N11 53°; N8-C10-N11-O12 71°; C2 on C3 axial; N8 on C7 equatorial; N8 on C10 equatorial; N11 on C10 axial   20.63
5          C6-C7-N8-C9 -65°; C7-N8-C10-N11 80°; N8-C10-N11-O12 65°; C2 on C3 axial; N8 on C7 equatorial; N8 on C10 equatorial; N11 on C10 axial    22.28